Computed geometry (isolated molecules, Å, at the energy minimum)

23
C8H12N2O
H -2.8289 -0.7374 -1.0243
H -1.8665 -1.2818 0.3573
C -1.8181 -0.9601 -0.6827
C -1.4777 1.4236 0.0227
H -2.4813 1.6862 -0.3114
H -0.2569 1.5832 -2.4390
C -0.9388 0.2862 -0.8310
C 0.4484 -0.1002 -0.4179
N 1.0688 0.4464 0.5479
C 1.4591 -1.4350 2.6166
H 3.4970 -1.0016 2.3304
H -1.8839 0.9283 -2.6605
O 3.3092 0.1469 0.0898
N 0.6063 -2.1727 2.8699
C -0.8796 0.6989 -2.3051
C 2.3685 0.0220 0.8319
H -1.5242 1.1347 1.0712
H -1.4339 -1.7874 -1.2807
C 2.5303 -0.5120 2.2520
H 0.9127 -0.9086 -0.9930
H -0.8435 2.3054 -0.0542
H 2.5097 0.3378 2.9351
H -0.4766 -0.1029 -2.9250

Structure: CC(C)(C)/C=N/C(=O)CC#N